# Bonds broken and formed, calculated (isolated molecules, 298.15 K, bond dissociation enthalpies in kJ/mol, ±2 kJ/mol)

CN(C)CC(=O)Br + chlorine (ClCl) → CN(C)C(Cl)C(=O)Br + hydrogen chloride (Cl): ΔH -117 kJ/mol
  broken: C-H in CN(C)CC(=O)Br 326, Cl-Cl in chlorine (ClCl) 242
  formed: C-Cl in CN(C)C(Cl)C(=O)Br 254, H-Cl in hydrogen chloride (Cl) 431

CN(C)CC(=O)C(F)F + methane (C) → CC(=O)C(F)F + trimethylamine (CN(C)C): ΔH 3 kJ/mol
  broken: C-C in CN(C)CC(=O)C(F)F 322, C-H in methane (C) 438
  formed: C-C in CC(=O)C(F)F 370, C-H in trimethylamine (CN(C)C) 387

COC(=O)C(C)=O + hydrogen bromide (Br) → CC(=O)C(=O)OCBr + hydrogen ([H][H]): ΔH 65 kJ/mol
  broken: C-H in COC(=O)C(C)=O 416, Br-H in hydrogen bromide (Br) 365
  formed: C-Br in CC(=O)C(=O)OCBr 281, H-H in hydrogen ([H][H]) 435

COC(=O)CB(O)O + chlorine (ClCl) → OB(O)CCl + COC(=O)Cl: ΔH -61 kJ/mol
  broken: C-C in COC(=O)CB(O)O 396, Cl-Cl in chlorine (ClCl) 242
  formed: C-Cl in OB(O)CCl 339, C-Cl in COC(=O)Cl 360